Effects of one substituent, calculated (isolated molecules, 298.15 K, machine-learned potential, ±2 kJ/mol)

**Bond dissociation enthalpy**

substituent: molecule, product, bond dissociation enthalpy (kJ/mol)
H: CC(C#N)N=O, C[C](C#N)N=O + [H], 280.7
4-chlorophenyl: N#CC(Cc1ccc(Cl)cc1)N=O, N#C[C](Cc1ccc(Cl)cc1)N=O + [H], 284.0
difluoromethyl: N#CC(CC(F)F)N=O, N#C[C](CC(F)F)N=O + [H], 284.8
cyanomethyl: N#CCCC(C#N)N=O, N#CCC[C](C#N)N=O + [H], 285.4
chloro: N#CC(CCl)N=O, N#C[C](CCl)N=O + [H], 286.4
formyl: N#CC(CC=O)N=O, N#C[C](CC=O)N=O + [H], 291.5

**Proton affinity**

substituent: molecule, product, proton affinity (kJ/mol)
fluoro: NC(=O)c1ccnc(F)n1, NC(=O)c1ccnc(F)[nH+]1, 845.3
methylsulfonyl: CS(=O)(=O)c1nccc(C(N)=O)n1, CS(=O)(=O)c1nccc(C(N)=O)[nH+]1, 862.2
H: NC(=O)c1ccncn1, NC(=O)c1ccnc[nH+]1, 880.4
mercapto: NC(=O)c1ccnc(S)n1, NC(=O)c1ccnc(S)[nH+]1, 887.1
hydroxy: NC(=O)c1ccnc(O)n1, NC(=O)c1ccnc(O)[nH+]1, 889.4
acetyl: CC(=O)c1nccc(C(N)=O)n1, CC(=O)c1nccc(C(N)=O)[nH+]1, 894.2
carbamoyl: NC(=O)c1ccnc(C(N)=O)n1, NC(=O)c1ccnc(C(N)=O)[nH+]1, 897.5
propargyl: C#CCc1nccc(C(N)=O)n1, C#CCc1nccc(C(N)=O)[nH+]1, 912.9
amino: NC(=O)c1ccnc(N)n1, NC(=O)c1ccnc(N)[nH+]1, 915.3
trimethylsilyl: C[Si](C)(C)c1nccc(C(N)=O)n1, C[Si](C)(C)c1nccc(C(N)=O)[nH+]1, 930.4
acetamido: CC(=O)Nc1nccc(C(N)=O)n1, CC(=O)Nc1nccc(C(N)=O)[nH+]1, 933.5
dimethylamino: CN(C)c1nccc(C(N)=O)n1, CN(C)c1nccc(C(N)=O)[nH+]1, 946.4